Computed conformers of O/N=C\[C@@H]1C[C@H](Br)[C@@](Br)(/C=N/O)[C@H]1C(F)(F)CCc1nccnn1 (gas phase, atoms numbered as in the SMILES, hydrogens last, ±0.004 eV)

conformer	shape	ΔE (eV)
1	H25-O1-N2-C3 -173°; N2-C3-C4-C5 -121°; C6-C8-C10-N11 8°; C10-N11-O12-H32 179°; C8-C13-C14-F15 -60°	0.000
2	H25-O1-N2-C3 -179°; N2-C3-C4-C5 -118°; C6-C8-C10-N11 9°; C10-N11-O12-H32 180°; C8-C13-C14-F15 -59°	0.002
3	H25-O1-N2-C3 -179°; N2-C3-C4-C5 -110°; C6-C8-C10-N11 12°; C10-N11-O12-H32 179°; C8-C13-C14-F15 169°	0.017
4	H25-O1-N2-C3 -180°; N2-C3-C4-C5 -117°; C6-C8-C10-N11 9°; C10-N11-O12-H32 -180°; C8-C13-C14-F15 56°	0.026
5	H25-O1-N2-C3 -178°; N2-C3-C4-C5 -71°; C6-C8-C10-N11 -7°; C10-N11-O12-H32 -180°; C8-C13-C14-F15 176°	0.049